**Isomers, computed (isolated molecules, 298.15 K, ±1 kJ/mol)**

C8H10N2S

| isomer | ΔH relative to the lowest isomer listed (kJ/mol) |
| --- | --- |
| C1C[C@H]2Cc3snnc3[C@H]2C1 | 0 |
| C1C[C@H]2Cc3snnc3[C@@H]2C1 | 50 |

C6H10O4

| isomer | ΔH relative to the lowest isomer listed (kJ/mol) |
| --- | --- |
| CO[C@](O)(CC=O)[C@@H]1CO1 | 0 |
| CO[C@](O)(CC=O)[C@H]1CO1 | 2 |

C12H17N3OS3

| isomer | ΔH relative to the lowest isomer listed (kJ/mol) |
| --- | --- |
| O=C(S[C@H]1CCC[C@H]2CCCS[C@@H]2C1)c1nnns1 | 0 |
| O=C(S[C@H]1CCC[C@@H]2CCCS[C@H]2C1)c1nnns1 | 2 |
| O=C(S[C@H]1CCC[C@H]2CCCS[C@H]2C1)c1nnns1 | 2 |
| O=C(S[C@H]1CCC[C@@H]2CCCS[C@@H]2C1)c1nnns1 | 3 |

C4H6N2O2

| isomer | ΔH relative to the lowest isomer listed (kJ/mol) |
| --- | --- |
| CC(=O)NCN=C=O | 0 |
| N=C=NCCC(=O)O | 43 |
| CC(=O)OCN=C=N | 72 |
| COC(=O)CN=C=N | 95 |